# Tautomeric equilibria, computed (gas phase, 298.15 K, ±3 kJ/mol)

tautomer A: tautomer B | ΔH (A to B) (kJ/mol) | ΔG (A to B) (kJ/mol) | B at equilibrium (%)
C=Cc1cccc(C(=O)CC(F)(F)F)c1: C=Cc1cccc(C(O)=CC(F)(F)F)c1 | 36.4 | 36.6 | <1